Conformers of C=C(C)[C@@H](C=O)/C=C\S, calculated (isolated molecules, atoms numbered as in the SMILES, hydrogens last, ±0.004 eV):

conformer: shape | energy above the lowest (eV)
1: C1-C2-C4-C5 97°; C2-C4-C5-O6 112°; C2-C4-C7-C8 72°; C7-C8-S9-H19 -15° | 0.000
2: C1-C2-C4-C5 107°; C2-C4-C5-O6 114°; C2-C4-C7-C8 80°; C7-C8-S9-H19 158° | 0.005
3: C1-C2-C4-C5 -27°; C2-C4-C5-O6 117°; C2-C4-C7-C8 102°; C7-C8-S9-H19 155° | 0.031
4: C1-C2-C4-C5 -123°; C2-C4-C5-O6 -130°; C2-C4-C7-C8 158°; C7-C8-S9-H19 20° | 0.047
5: C1-C2-C4-C5 -106°; C2-C4-C5-O6 -96°; C2-C4-C7-C8 92°; C7-C8-S9-H19 161° | 0.054